Conformers, calculated (gas phase, atoms numbered as in the SMILES, hydrogens last, ±0.4 kJ/mol)

CS[C@@H]1O[C@H]1B(O)O

conformer,shape,relative energy (kJ/mol)
1,C1-S2-C3-O4 -82°; O4-C5-B6-O7 -174°; C5-B6-O7-H14 -180°; C5-B6-O8-H15 -5°; hydrogen bond O8-H···O4 2.25 Å,0.00
2,C1-S2-C3-O4 -82°; O4-C5-B6-O7 -176°; C5-B6-O7-H14 0°; C5-B6-O8-H15 -5°; hydrogen bond O8-H···O4 2.26 Å,9.11
3,C1-S2-C3-O4 170°; O4-C5-B6-O7 -175°; C5-B6-O7-H14 1°; C5-B6-O8-H15 -6°; hydrogen bond O8-H···O4 2.27 Å,18.25
4,C1-S2-C3-O4 -81°; O4-C5-B6-O7 33°; C5-B6-O7-H14 -180°; C5-B6-O8-H15 -177°,23.84

C[C@@H](CS)CC=O

conformer,shape,relative energy (kJ/mol)
1,C1-C2-C3-S4 65°; C2-C3-S4-H14 -71°; C1-C2-C5-C6 167°; C2-C5-C6-O7 -3°,0.00
2,C1-C2-C3-S4 64°; C2-C3-S4-H14 86°; C1-C2-C5-C6 171°; C2-C5-C6-O7 -4°,1.87
3,C1-C2-C3-S4 -173°; C2-C3-S4-H14 -82°; C1-C2-C5-C6 69°; C2-C5-C6-O7 7°,3.78
4,C1-C2-C3-S4 -173°; C2-C3-S4-H14 68°; C1-C2-C5-C6 69°; C2-C5-C6-O7 -118°,4.04
5,C1-C2-C3-S4 -179°; C2-C3-S4-H14 -84°; C1-C2-C5-C6 -66°; C2-C5-C6-O7 -5°,4.80